## Electron affinities of radicals, calculated (isolated molecules, 298.15 K, ±0.02 eV)

radical,anion,electron affinity (eV)
C=C[CH]C(=O)NCS(C)(=O)=O,C=C[CH-]C(=O)NCS(C)(=O)=O,2.271
C=CCC(=O)[N]CS(C)(=O)=O,C=CCC(=O)[N-]CS(C)(=O)=O,3.690
C=CCC(=O)N[CH]S(C)(=O)=O,C=CCC(=O)N[CH-]S(C)(=O)=O,2.127
C=C[CH]C(=O)NCc1ccccc1,C=C[CH-]C(=O)NCc1ccccc1,1.794
C=CCC(=O)[N]Cc1ccccc1,C=CCC(=O)[N-]Cc1ccccc1,2.996
C=CC[CH]C(=O)NC,C=CC[CH-]C(=O)NC,1.506
C=CCCC(=O)[N]C,C=CCCC(=O)[N-]C,2.713